Calculated electron affinities of radicals (gas phase, 298.15 K, ±1.9 kJ/mol):

radical: anion; electron affinity (kJ/mol)
COC(=O)[CH]SCN: COC(=O)[CH-]SCN; 190.2